Acidities (computed, isolated molecules, 298.15 K, ±0.02 eV):

**CCC1=CCCS1(=O)=O**

ion formed: atom; deprotonation enthalpy (eV)
CCC1=CC[CH-]S1(=O)=O: C; 16.153

**CC(=O)OCNCN(C)C**

[CH2-]C(=O)OCNCN(C)C: C; 15.954

**Sc1cocc1Cc1ccccc1**

[S-]c1cocc1Cc1ccccc1: S; 14.624

**C#CC1C(=O)NC1c1ccc(C(F)(F)F)cc1**

C#CC1C(=O)[N-]C1c1ccc(C(F)(F)F)cc1: N; 14.811
C#C[C-]1C(=O)NC1c1ccc(C(F)(F)F)cc1: C; 15.020
[C-]#CC1C(=O)NC1c1ccc(C(F)(F)F)cc1: C; 15.889